## Computed torsional energies (isolated molecules, the rest relaxed at each angle, atoms numbered as in the SMILES, hydrogens last, ±0.4 kJ/mol)

### O=C1NC[C@@H]1Cc1ccccc1

C4-C5-C6-C7 angle (degrees)  torsional energy (kJ/mol)
-150                         14.2
-120                         25.7
-90                          19.0
-60                          2.8
-30                          1.9
0                            14.8
30                           15.3
60                           4.6
90                           5.6
120                          15.8
150                          12.7
180                          7.1

### C[S@@](=O)/C(=C/F)C1CC1

C1-S2-C4-C5 angle (degrees)  torsional energy (kJ/mol)
-150                         10.2
-120                         0.0
-90                          7.3
-60                          20.4
-30                          20.9
0                            18.8
30                           22.9
60                           24.9
90                           8.7
120                          3.3
150                          10.0
180                          22.7